Bond lengths and angles (computed, gas phase, atoms numbered as in the SMILES, hydrogens last):

N#Cc1ccc(COCOCc2cccs2)cc1

bond     length (Å)
N1#C2    1.159
C2-C3    1.434
C3:C4    1.396
C4:C5    1.387
C5:C6    1.393
C6-C7    1.501
C7-O8    1.418
O8-C9    1.398
C9-O10   1.398
O10-C11  1.426
C11-C12  1.496
C12:C13  1.366
C13:C14  1.422
C14:C15  1.364
C15:S16  1.713
C6:C17   1.393
C17:C18  1.386
C18:C3   1.396
S16:C12  1.722

angle        value (degrees)
N1-C2-C3     179.6
C2-C3-C4     120.0
C2-C3-C18    119.9
C4-C3-C18    120.1
C3-C4-C5     119.8
C4-C5-C6     120.4
C5-C6-C7     121.3
C5-C6-C17    119.4
C7-C6-C17    119.3
C6-C7-O8     109.6
C7-O8-C9     112.7
O8-C9-O10    113.7
C9-O10-C11   114.1
O10-C11-C12  113.9

NC(=O)COCOCC(F)(F)F

bond    length (Å)
N1-C2   1.354
C2=O3   1.214
C2-C4   1.521
C4-O5   1.420
O5-C6   1.402
C6-O7   1.404
O7-C8   1.406
C8-C9   1.513
C9-F10  1.337
C9-F11  1.339
C9-F12  1.331

angle       value (degrees)
N1-C2-O3    124.3
N1-C2-C4    115.2
O3-C2-C4    120.5
C2-C4-O5    113.6
C4-O5-C6    112.8
O5-C6-O7    112.1
C6-O7-C8    114.0
O7-C8-C9    111.0
C8-C9-F10   109.8
C8-C9-F11   111.9
C8-C9-F12   112.1
F10-C9-F11  107.6
F10-C9-F12  107.9
F11-C9-F12  107.4